## Bond dissociation enthalpies of NNc1cc[nH]c1 (calculated, gas phase, 298.15 K, ±0.4 kcal/mol)

bond: radicals formed | bond dissociation enthalpy (kcal/mol)
N-N: amino radical ([NH2]) + [NH]c1cc[nH]c1 | 49.6
N-H: N[N]c1cc[nH]c1 + hydrogen atom ([H]) | 73.5
N-H: [NH]Nc1cc[nH]c1 + hydrogen atom ([H]) | 80.3
N-H: NNC1=C[N]C=C1 + hydrogen atom ([H]) | 84.7
C-N: [NH]N + [c]1cc[nH]c1 | 86.6
C-H: NNc1[c][nH]cc1 + hydrogen atom ([H]) | 113.3
C-H: NNc1c[c][nH]c1 + hydrogen atom ([H]) | 119.4
C-H: NNc1[c]c[nH]c1 + hydrogen atom ([H]) | 120.0